**Electron affinities of radicals, calculated (isolated molecules, 298.15 K, from a machine-learned potential, ±2 kJ/mol)**

radical                      anion                         electron affinity (kJ/mol)
CN(C)c1cnccc1[NH]            CN(C)c1cnccc1[NH-]            199
CN(C)c1cnccc1[O]             CN(C)c1cnccc1[O-]             242
[CH2]S(=O)(=O)c1ccncc1N(C)C  [CH2-]S(=O)(=O)c1ccncc1N(C)C  247
[CH2]C(=O)c1cnccc1C(=O)OC    [CH2-]C(=O)c1cnccc1C(=O)OC    244
COC(=O)c1ccncc1C([NH])=O     COC(=O)c1ccncc1C([NH-])=O     335